Geometry (computed, isolated molecules, Å, at the energy minimum)

30
C12H16OS
C 0.192 -1.669 -0.435
C -0.484 1.188 -0.380
H 0.278 -3.357 -4.223
H -1.384 -2.228 -2.718
C -0.344 0.390 0.919
C -0.919 0.294 -1.535
O -0.185 -1.281 -4.178
S 1.525 2.126 2.115
H -1.919 -0.103 -1.328
H 1.890 3.457 4.126
H -0.426 2.668 5.084
H 1.604 -2.261 -3.575
H 0.715 -1.348 1.641
H -1.639 1.033 3.410
C -0.409 -1.764 -2.851
C 1.185 2.793 3.657
H 1.625 -0.367 0.505
C 0.545 -2.430 -3.733
H -1.325 -0.033 1.162
C 0.037 1.255 2.081
H -1.195 2.002 -0.234
H -0.989 0.869 -2.460
H -0.770 -2.131 -0.187
C -0.020 2.366 4.131
C -0.676 1.485 3.225
H 1.024 -0.473 -2.011
C 0.044 -0.875 -1.731
H 0.480 1.649 -0.617
C 0.631 -0.774 0.717
H 0.907 -2.482 -0.576

Structure: c1csc([C@H]2CC[C@H]([C@@H]3CO3)CC2)c1